**Computed reaction energies (gas phase, 298.15 K, ±0.7 kcal/mol)**

reaction,heat of reaction (kcal/mol),ΔG (kcal/mol),log10 K
COC1CCC1C(N)=O + chlorine (ClCl) → COC1(Cl)CCC1C(N)=O + hydrogen chloride (Cl),-33.9,-32.8,24.0
OCn1nccn1 → O=Cn1nccn1 + hydrogen ([H][H]),15.8,7.7,-5.6
N#Cc1ccc(F)[nH]1 + nitric acid (O[N+](=O)[O-]) → N#Cc1cc([N+](=O)[O-])c(F)[nH]1 + water (O),-23.6,-22.4,16.4
C=NC(=O)CC(=O)OC + hydrogen ([H][H]) → CNC(=O)CC(=O)OC,-39.1,-30.6,22.4
C=CC(O)Oc1ccccc1 + chlorine (ClCl) → C=CC(O)Oc1ccccc1Cl + hydrogen chloride (Cl),-28.2,-27.6,20.2
NC(=O)CNC(=O)c1cccc(N)c1 + nitric acid (O[N+](=O)[O-]) → NC(=O)CNC(=O)c1cc(N)ccc1[N+](=O)[O-] + water (O),-26.5,-25.2,18.4
NCc1ccc(-c2ccc(F)cc2)o1 + chlorine (ClCl) → NCc1ccc(-c2ccc(F)cc2Cl)o1 + hydrogen chloride (Cl),-26.7,-25.8,18.9